## Bond strengths of C=CC(C#CC)OC(=O)Cc1ccco1, computed (isolated molecules, 298.15 K, ±3 kJ/mol)

bond: radicals formed; bond dissociation enthalpy (kJ/mol)
C-C: [CH]=C (vinyl radical) + CC#C[CH]OC(=O)Cc1ccco1; 367.7
C-C: C=C[CH]OC(=O)Cc1ccco1 + [C]#CC; 439.5
C-C: [C]#CC(C=C)OC(=O)Cc1ccco1 + [CH3] (methyl radical); 529.9
C-O: C=C[CH]C#CC + [O]C(=O)Cc1ccco1; 270.4
C-O: C=CC([O])C#CC + O=[C]Cc1ccco1; 420.2
C-C: C=CC(C#CC)O[C]=O + [CH2]c1ccco1; 317.1
C-C: [CH2]C(=O)OC(C#CC)C=C + [c]1ccco1; 446.0
C-H: [CH]=CC(C#CC)OC(=O)Cc1ccco1 + [H] (hydrogen atom); 468.0
C-H: C=[C]C(C#CC)OC(=O)Cc1ccco1 + [H] (hydrogen atom); 461.2
C-H: C=C[C](C#CC)OC(=O)Cc1ccco1 + [H] (hydrogen atom); 324.8
C-H: [CH2]C#CC(C=C)OC(=O)Cc1ccco1 + [H] (hydrogen atom); 382.7
C-H: C=CC(C#CC)OC(=O)[CH]c1ccco1 + [H] (hydrogen atom); 330.2
C-H: C=CC(C#CC)OC(=O)Cc1[c]cco1 + [H] (hydrogen atom); 502.6
C-H: C=CC(C#CC)OC(=O)Cc1c[c]co1 + [H] (hydrogen atom); 501.3
C-H: C=CC(C#CC)OC(=O)Cc1cc[c]o1 + [H] (hydrogen atom); 501.8